**Enthalpies of homolysis (calculated, gas phase, 298.15 K, from a machine-learned potential, ±1.8 kJ/mol)**

**COC(=O)C(C)(C)CC(C)(C)C**

bond	radicals formed	enthalpy of homolysis (kJ/mol)
C-C	COC(=O)[C](C)C + [CH2]C(C)(C)C	319
C-C	COC(=O)[C](C)CC(C)(C)C + methyl radical ([CH3])	320
C-C	[CH2]C(C)(C)C(=O)OC + tert-butyl radical (C[C](C)C)	349
C-C	COC(=O)C(C)(C)C[C](C)C + methyl radical ([CH3])	350
C-O	methyl radical ([CH3]) + CC(C)(C)CC(C)(C)C([O])=O	362
C-C	CO[C]=O + C[C](C)CC(C)(C)C	365
C-H	COC(=O)C(C)(C)[CH]C(C)(C)C + hydrogen atom ([H])	411
C-O	methoxy radical (C[O]) + CC(C)(C)CC(C)(C)[C]=O	416
C-H	[CH2]OC(=O)C(C)(C)CC(C)(C)C + hydrogen atom ([H])	417
C-H	[CH2]C(C)(C)CC(C)(C)C(=O)OC + hydrogen atom ([H])	423
C-H	[CH2]C(C)(CC(C)(C)C)C(=O)OC + hydrogen atom ([H])	424

**SN1C=CC=CC1**

bond	radicals formed	enthalpy of homolysis (kJ/mol)
N-S	sulfanyl radical ([SH]) + C1=CC[N]C=C1	174
S-H	[S]N1C=CC=CC1 + hydrogen atom ([H])	284
C-H	SN1[CH]C=CC=C1 + hydrogen atom ([H])	291
C-H	SN1[C]=CC=CC1 + hydrogen atom ([H])	461
C-H	SN1C=C[C]=CC1 + hydrogen atom ([H])	467
C-H	SN1C=CC=[C]C1 + hydrogen atom ([H])	469
C-H	SN1C=[C]C=CC1 + hydrogen atom ([H])	482

**CCn1cnnc1**

bond	radicals formed	enthalpy of homolysis (kJ/mol)
C-C	methyl radical ([CH3]) + [CH2]n1cnnc1	358
C-N	ethyl radical ([CH2]C) + C1=NN=C[N]1	371
C-H	C[CH]n1cnnc1 + hydrogen atom ([H])	393
C-H	[CH2]Cn1cnnc1 + hydrogen atom ([H])	429
C-H	CCn1[c]nnc1 + hydrogen atom ([H])	495

**NCCCC(N)=O**

bond	radicals formed	enthalpy of homolysis (kJ/mol)
C-C	[CH2]N + [CH2]CC(N)=O	352
C-N	amino radical ([NH2]) + [CH2]CCC(N)=O	366
C-C	[CH2]CN + [CH2]C(N)=O	370
C-C	[CH2]CCN + N[C]=O	373
C-H	N[CH]CCC(N)=O + hydrogen atom ([H])	389
C-H	NCC[CH]C(N)=O + hydrogen atom ([H])	400
C-H	NC[CH]CC(N)=O + hydrogen atom ([H])	411
C-N	NCCC[C]=O + amino radical ([NH2])	417
N-H	[NH]CCCC(N)=O + hydrogen atom ([H])	419
N-H	[NH]C(=O)CCCN + hydrogen atom ([H])	474